Geometry, computed (gas phase, Å, at the energy minimum)

**C[C@H]1CC(=O)N(N(C)C)C1, C7H14N2O**

24
C[C@H]1CC(=O)N(N(C)C)C1
C -1.8239 0.8371 2.5107
C -1.4907 0.4609 1.0804
C -0.9860 1.6184 0.2157
C -0.0786 0.9647 -0.8095
O 0.3626 1.4580 -1.8298
N 0.1775 -0.2983 -0.3563
N 1.1410 -1.1632 -0.8931
C 0.7525 -1.6078 -2.2282
C 2.4687 -0.5533 -0.8819
C -0.3668 -0.5724 0.9598
H -2.6275 1.5718 2.5431
H -0.9525 1.2690 3.0046
H -2.1406 -0.0331 3.0859
H -2.3753 0.0395 0.5982
H -0.3721 2.3081 0.8012
H -1.7681 2.1959 -0.2701
H 0.7354 -0.7904 -2.9528
H 1.4680 -2.3625 -2.5499
H -0.2330 -2.0642 -2.1729
H 2.7108 -0.2549 0.1364
H 3.1862 -1.3082 -1.1977
H 2.5378 0.3140 -1.5427
H 0.3942 -0.4286 1.7356
H -0.7195 -1.6004 1.0132

Rotational constants (GHz): 2.452, 0.923, 0.796

**CN[C@H](OC1(O)CCCC1)c1nnc(OC(F)(F)F)s1, C10H14F3N3O3S**

34
CN[C@H](OC1(O)CCCC1)c1nnc(OC(F)(F)F)s1
C -2.2235 1.5693 -0.3418
N -1.9183 0.4772 0.5858
C -0.7709 -0.3243 0.2041
O 0.4284 0.3961 0.2944
C 0.8068 0.8098 1.6057
O 0.0164 1.8810 2.0412
C 0.8265 -0.3224 2.6348
C 1.7885 0.1931 3.7205
C 2.6355 1.3083 3.0533
C 2.2451 1.2834 1.5744
C -0.8189 -0.8282 -1.2190
N -1.8511 -1.4394 -1.7049
N -1.6800 -1.8148 -3.0173
C -0.5167 -1.4564 -3.4421
O -0.0293 -1.6717 -4.6904
C -0.8438 -2.2762 -5.6158
F -0.1388 -2.3390 -6.7287
F -1.9392 -1.5755 -5.8427
F -1.1819 -3.4995 -5.2552
S 0.4967 -0.6308 -2.3208
H -2.4906 1.2199 -1.3416
H -1.3556 2.2207 -0.4098
H -3.0528 2.1449 0.0615
H -2.7166 -0.1388 0.6742
H -0.7587 -1.1939 0.8667
H -0.8989 1.5699 1.9881
H -0.1660 -0.5450 3.0244
H 1.2235 -1.2214 2.1596
H 2.4097 -0.6154 4.1006
H 1.2315 0.5956 4.5632
H 3.7031 1.1554 3.1937
H 2.3810 2.2738 3.4840
H 2.8307 0.5477 1.0229
H 2.3281 2.2466 1.0769

Rotational constants (GHz): 0.857, 0.126, 0.118

**C=CN1CCCCC1, C7H13N**

21
C=CN1CCCCC1
C -1.6429 2.4436 -0.8650
C -1.4686 1.5495 0.1181
N -0.7002 0.3944 0.0925
C -0.0281 0.0954 1.3511
C 0.5045 -1.3262 1.3639
C 1.4275 -1.5551 0.1748
C 0.6943 -1.2165 -1.1156
C 0.1331 0.1962 -1.0784
H -1.1371 2.3837 -1.8157
H -2.3338 3.2574 -0.7133
H -1.9905 1.6867 1.0581
H 0.8051 0.7966 1.5160
H -0.7457 0.2454 2.1576
H 1.0284 -1.5048 2.3037
H -0.3369 -2.0207 1.3150
H 2.3085 -0.9136 0.2722
H 1.7822 -2.5858 0.1556
H 1.3574 -1.3129 -1.9762
H -0.1317 -1.9167 -1.2575
H -0.4790 0.3718 -1.9617
H 0.9535 0.9315 -1.0950

Rotational constants (GHz): 4.221, 1.489, 1.171

**CP(C)[C@H]1CC[C@H](NCCO)c2snnc21, C10H18N3OPS**

34
CP(C)[C@H]1CC[C@H](NCCO)c2snnc21
C -2.8980 2.6345 -1.3928
P -2.9306 1.3399 -0.0853
C -4.3587 0.3765 -0.7144
C -1.5140 0.2885 -0.6944
C -0.2332 1.1330 -0.7776
C 1.0354 0.2845 -0.8421
C 1.2266 -0.5026 0.4582
N 2.3272 -1.4608 0.4692
C 3.6650 -0.8689 0.4397
C 4.0761 -0.4739 1.8468
O 4.0008 -1.5791 2.7194
C -0.0592 -1.2140 0.7403
S -0.2643 -2.5956 1.6917
N -1.9150 -2.6758 1.3721
N -2.2912 -1.7226 0.5931
C -1.2822 -0.8787 0.2160
H -2.0757 3.3293 -1.2331
H -3.8273 3.2004 -1.3288
H -2.8209 2.2057 -2.3943
H -5.2653 0.9615 -0.5597
H -4.2578 0.1566 -1.7789
H -4.4419 -0.5561 -0.1623
H -1.7713 -0.0868 -1.6920
H -0.2872 1.7846 -1.6483
H -0.1763 1.7842 0.1017
H 1.8994 0.9240 -1.0229
H 0.9688 -0.4254 -1.6724
H 1.4146 0.2087 1.2681
H 2.2102 -2.1124 -0.2961
H 3.7425 -0.0047 -0.2293
H 4.3531 -1.6331 0.0808
H 5.1076 -0.1253 1.8457
H 3.4492 0.3487 2.2097
H 3.1935 -2.0448 2.4722

Rotational constants (GHz): 0.753, 0.249, 0.200

**CP(C)[C@H]1CC[C@@H](NCCO)c2snnc21, C10H18N3OPS**

34
CP(C)[C@H]1CC[C@@H](NCCO)c2snnc21
C -3.2764 2.1514 -0.0501
P -2.1140 0.9295 0.6840
C -3.3518 -0.2372 1.3667
C -1.6278 0.0222 -0.8779
C -0.7149 0.8973 -1.7515
C 0.6866 1.0211 -1.1536
C 1.4109 -0.3296 -1.1417
N 2.6666 -0.3764 -0.3945
C 2.5965 0.0649 0.9989
C 3.8564 -0.3926 1.7070
O 4.0059 -1.7935 1.6303
C 0.4635 -1.3794 -0.6434
S 0.8535 -2.9552 -0.1734
N -0.7566 -3.3625 0.1109
N -1.5433 -2.3722 -0.1291
C -0.8987 -1.2408 -0.5512
H -2.7353 2.9350 -0.5776
H -3.9850 1.6794 -0.7330
H -3.8327 2.6232 0.7596
H -2.8630 -1.1336 1.7401
H -3.8580 0.2542 2.1977
H -4.0904 -0.5303 0.6194
H -2.5452 -0.2283 -1.4179
H -1.1529 1.8870 -1.8805
H -0.6476 0.4505 -2.7478
H 1.2821 1.7373 -1.7226
H 0.6051 1.3962 -0.1323
H 1.6679 -0.5891 -2.1735
H 3.3609 0.1722 -0.8877
H 1.7316 -0.4126 1.4616
H 2.4823 1.1486 1.1093
H 4.7263 0.1148 1.2709
H 3.8110 -0.1280 2.7617
H 3.7868 -2.0236 0.7209

Rotational constants (GHz): 0.637, 0.299, 0.254

**C#Cn1nc(C#C[P@](C)[C@@H](NN)C(F)(F)F)c(N(C)C)n1, C11H14F3N6P**

35
C#Cn1nc(C#C[P@](C)[C@@H](NN)C(F)(F)F)c(N(C)C)n1
C 4.4078 -3.1309 3.9374
C 3.6181 -2.4165 3.3813
N 2.7363 -1.6078 2.7570
N 1.7329 -2.0835 2.0253
C 1.1186 -0.9881 1.5854
C 0.0058 -1.0592 0.7143
C -0.9290 -1.0651 -0.0613
P -2.3925 -1.0421 -1.0433
C -2.2306 -2.6677 -1.8755
C -1.8386 0.0239 -2.4824
N -3.0007 0.0609 -3.3482
N -2.6573 0.3502 -4.7006
C -1.3462 1.4035 -2.0704
F -0.1252 1.3754 -1.5412
F -2.1640 1.9763 -1.1718
F -1.3020 2.2376 -3.1237
C 1.8064 0.1586 2.0969
N 1.5844 1.4899 1.8478
C 2.4950 2.3965 2.5254
C 0.2015 1.9435 1.8684
N 2.8201 -0.2628 2.8421
H 5.1056 -3.7636 4.4253
H -2.4458 -3.4479 -1.1482
H -1.2352 -2.8223 -2.2866
H -2.9735 -2.7085 -2.6696
H -1.0298 -0.4589 -3.0293
H -3.6956 0.6990 -2.9761
H -3.3764 -0.0498 -5.2850
H -2.6173 1.3485 -4.8688
H 2.3323 2.4071 3.6086
H 3.5213 2.0958 2.3378
H 2.3329 3.3966 2.1305
H 0.1508 2.9216 1.3952
H -0.1783 2.0270 2.8932
H -0.4316 1.2629 1.3100

Rotational constants (GHz): 0.526, 0.141, 0.120